Conformers, calculated (gas phase, atoms numbered as in the SMILES, hydrogens last, ±0.4 kJ/mol):

CC(C)(C)[C@@H]1CC[C@@H](C=O)C1:

conformer  shape                                 relative energy (kJ/mol)
1          C1-C2-C5-C6 -179°; C7-C8-C9-O10 1°    0.0
2          C1-C2-C5-C6 -57°; C7-C8-C9-O10 -120°  0.6
3          C1-C2-C5-C6 61°; C7-C8-C9-O10 122°    0.7

CC(C)(C)[C@@H]1CC[C@H](C=O)C1:

conformer  shape                                 relative energy (kJ/mol)
1          C1-C2-C5-C6 178°; C7-C8-C9-O10 -116°  0.0
2          C1-C2-C5-C6 57°; C7-C8-C9-O10 5°      2.3

CC(C)[C@@H]1CC[C@@H](C(N)=O)C1:

conformer  shape                                                    relative energy (kJ/mol)
1          C1-C2-C4-C5 177°; C6-C7-C8-N9 -97°; C7-C8-N9-H25 179°    0.0
2          C1-C2-C4-C5 178°; C6-C7-C8-N9 -135°; C7-C8-N9-H25 -2°    0.1
3          C1-C2-C4-C5 177°; C6-C7-C8-N9 -156°; C7-C8-N9-H25 -172°  1.1
4          C1-C2-C4-C5 -175°; C6-C7-C8-N9 -85°; C7-C8-N9-H25 170°   5.8
5          C1-C2-C4-C5 177°; C6-C7-C8-N9 80°; C7-C8-N9-H25 -5°      6.6

CC(C)[C@@H]1CC[C@H](F)C1:

conformer  shape              relative energy (kJ/mol)
1          C1-C2-C4-C5 -179°  0.0
2          C1-C2-C4-C5 60°    4.6
3          C1-C2-C4-C5 -60°   5.7
4          C1-C2-C4-C5 64°    11.0

CC(C)[C@@H]1CC[C@H](O)C1:

conformer  shape                                 relative energy (kJ/mol)
1          C1-C2-C4-C5 -56°; C6-C7-O8-H23 62°    0.0
2          C1-C2-C4-C5 -179°; C6-C7-O8-H23 -58°  4.2
3          C1-C2-C4-C5 64°; C6-C7-O8-H23 62°     4.9
4          C1-C2-C4-C5 65°; C6-C7-O8-H23 179°    8.4

CC(C)[C@@H]1CC[C@@H](c2ccccc2)C1:

conformer  shape                                relative energy (kJ/mol)
1          C1-C2-C4-C5 178°; C6-C7-C8-C9 68°    0.0
2          C1-C2-C4-C5 177°; C6-C7-C8-C9 -159°  1.6
3          C1-C2-C4-C5 -178°; C6-C7-C8-C9 -13°  3.0
4          C1-C2-C4-C5 -168°; C6-C7-C8-C9 56°   3.6
5          C1-C2-C4-C5 -178°; C6-C7-C8-C9 62°   5.2